Distorted molecules: calculated positions (Å) and forces (kcal/mol/Å, ±0.2); atoms in the order of the SMILES, hydrogens last

CC(=O)NCC(=O)[C@H](O)c1ccc([N+](=O)[O-])cc1

Energy above the relaxed shape: 39.5 kcal/mol

atom x y z Fx Fy Fz
C1 -0.975 -3.121 -3.893 -62.7 -94.0 -75.3
C2 -0.688 -2.545 -2.640 24.3 58.1 56.1
O3 0.396 -2.812 -2.060 -52.0 19.7 -3.3
N4 -1.620 -1.569 -2.227 73.5 -25.4 51.4
C5 -1.275 -0.800 -0.971 36.3 -46.3 -18.2
C6 0.133 -0.064 -1.174 -42.6 -7.3 -16.4
O7 0.270 0.650 -2.144 4.4 -6.3 13.1
C8 1.205 -0.279 -0.126 -29.6 21.0 7.9
O9 1.263 -1.568 0.306 0.1 -8.0 47.8
C10 0.938 0.706 1.012 18.6 -17.2 -25.1
C11 1.042 2.071 0.748 1.4 22.1 -47.4
C12 0.729 2.995 1.720 9.5 -61.2 22.6
C13 0.419 2.479 3.015 9.6 101.4 -51.8
N14 0.133 3.525 4.064 23.4 36.0 -163.4
O15 -0.196 3.053 5.052 -38.6 -18.9 144.6
O16 0.153 4.726 3.675 1.7 -38.8 34.0
C17 0.270 1.190 3.262 18.1 -54.0 -5.5
C18 0.634 0.262 2.257 -32.2 5.9 28.0
H19 -0.188 -3.015 -4.621 7.5 11.4 -1.8
H20 -1.029 -4.305 -3.805 -0.6 53.9 2.0
H21 -1.977 -2.807 -4.356 35.1 -8.1 15.5
H22 -2.356 -1.283 -2.821 -9.3 3.8 -10.3
H23 -1.195 -1.556 -0.115 -8.7 31.5 -24.5
H24 -2.008 -0.036 -0.866 -13.9 9.5 10.8
H25 2.086 -0.019 -0.610 42.9 18.2 -20.0
H26 1.144 -2.141 -0.429 -5.6 -22.9 -29.6
H27 1.319 2.401 -0.324 -11.7 -11.1 44.7
H28 0.788 4.005 1.528 1.1 44.4 -2.8
H29 -0.040 0.860 4.213 -5.4 -8.3 20.8
H30 0.489 -0.776 2.479 5.3 -9.0 -3.6

Bond to hydrogen, length, relaxed length, force on H away from its neighbour:
C1–H19 1.077 1.088 7.8
C1–H20 1.188 1.087 -53.5
C1–H21 1.148 1.086 -39.1
N4–H22 0.988 1.003 14.2
C5–H23 1.145 1.088 -39.7
C5–H24 1.064 1.089 17.5
C8–H25 1.038 1.094 50.3
O9–H26 0.940 0.970 37.8
C11–H27 1.155 1.081 -47.5
C12–H28 1.030 1.078 44.1
C17–H29 1.053 1.079 23.0
C18–H30 1.071 1.079 7.3

C=CC/C=C/[C@H]1C[C@@H]1C=C

Energy above the relaxed shape: 207.1 kcal/mol

atom x y z Fx Fy Fz
C1 -3.596 -1.142 1.057 136.9 -489.2 458.0
C2 -3.699 -0.360 0.312 -164.3 486.5 -508.1
C3 -2.659 0.455 -0.522 -155.5 -0.5 -37.4
C4 -1.498 0.265 0.109 264.0 10.9 28.1
C5 -0.305 -0.196 -0.601 -31.6 135.0 339.0
C6 1.102 -0.145 -0.048 -138.6 2.5 194.2
C7 2.056 -1.267 -0.324 -53.3 -160.8 14.5
C8 2.188 -0.051 -0.820 196.2 202.7 -13.3
C9 3.469 0.851 -0.266 -52.0 -188.4 -276.0
C10 3.470 1.525 0.714 -64.8 117.1 232.4
H11 -2.594 -1.555 1.399 -11.5 21.1 -11.5
H12 -4.242 -1.793 1.569 -39.5 -2.5 6.0
H13 -4.834 -0.086 -0.107 60.2 -10.9 25.9
H14 -2.657 0.182 -1.584 -1.7 -13.2 6.8
H15 -3.114 1.461 -0.581 16.3 -0.3 11.7
H16 -1.250 0.806 1.112 -16.9 -31.3 -38.5
H17 -0.336 -0.497 -1.431 -24.0 -101.1 -278.0
H18 1.190 0.167 1.134 -9.9 -9.6 -72.1
H19 1.519 -1.920 -1.001 15.2 -21.3 4.7
H20 2.654 -1.692 0.440 8.1 -4.1 11.0
H21 1.905 0.189 -1.728 -6.4 18.6 -112.8
H22 4.318 0.741 -0.980 -11.6 2.9 20.7
H23 4.349 1.893 1.025 68.6 42.5 25.6
H24 2.654 1.654 1.490 15.9 -6.6 -31.0

Bond to hydrogen, length, relaxed length, force on H away from its neighbour:
C1–H11 1.136 1.080 -21.3
C1–H12 1.050 1.080 28.8
C2–H13 1.241 1.085 -66.2
C3–H14 1.097 1.095 -3.3
C3–H15 1.106 1.095 -7.6
C4–H16 1.166 1.085 -51.2
C5–H17 0.883 1.087 296.5
C6–H18 1.226 1.082 -72.7
C7–H19 1.083 1.081 2.4
C7–H20 1.059 1.080 14.2
C8–H21 0.981 1.084 110.8
C9–H22 1.115 1.084 -22.4
C10–H23 1.002 1.080 83.7
C10–H24 1.133 1.081 -33.4

C=C[C@H](CC)OC/C=C/SC

Energy above the relaxed shape: 5.9 kcal/mol

atom x y z Fx Fy Fz
C1 2.787 -0.888 1.787 0.0 0.5 -0.2
C2 1.491 -1.134 1.606 -0.1 0.6 0.4
C3 0.407 -0.121 1.824 -0.2 -0.4 -0.1
C4 -0.571 -0.564 2.899 0.3 -0.2 -0.3
C5 -1.633 0.484 3.194 0.1 -0.3 -0.1
O6 -0.350 0.072 0.635 0.4 -0.1 0.5
C7 0.368 0.763 -0.373 -1.3 1.5 2.5
C8 -0.555 1.010 -1.517 28.8 -21.1 -39.7
C9 -0.177 0.628 -2.788 -116.3 71.4 52.4
S10 -1.233 1.115 -4.147 17.6 -10.1 10.2
C11 -0.931 -0.315 -5.203 -3.0 1.0 -3.2
H12 3.537 -1.651 1.635 0.1 -0.2 0.1
H13 3.130 0.091 2.099 -0.1 -0.3 -0.1
H14 1.157 -2.115 1.285 -0.1 -0.3 -0.2
H15 0.865 0.835 2.116 -0.1 0.0 0.1
H16 0.001 -0.794 3.799 0.0 0.1 0.2
H17 -1.037 -1.495 2.567 0.0 0.2 0.1
H18 -1.176 1.413 3.536 0.0 0.0 0.0
H19 -2.312 0.139 3.972 -0.2 0.1 0.0
H20 -2.215 0.702 2.301 0.1 0.0 0.2
H21 1.240 0.189 -0.701 0.0 0.1 0.2
H22 0.732 1.715 0.037 0.3 -0.1 0.4
H23 -1.494 1.502 -1.294 0.6 -1.4 -5.7
H24 0.678 0.153 -2.994 72.6 -40.1 -16.7
H25 -1.354 -1.216 -4.768 0.1 -0.2 0.2
H26 0.135 -0.444 -5.372 0.2 0.2 -0.4
H27 -1.417 -0.112 -6.154 0.3 -1.0 -0.8

Bond to hydrogen, length, relaxed length, force on H away from its neighbour:
C1–H12 1.081 1.081 0.2
C1–H13 1.083 1.083 -0.3
C2–H14 1.085 1.085 0.4
C3–H15 1.100 1.100 0.0
C4–H16 1.091 1.091 0.1
C4–H17 1.093 1.093 -0.2
C5–H18 1.090 1.090 0.0
C5–H19 1.089 1.089 0.1
C5–H20 1.088 1.088 -0.2
C7–H21 1.094 1.094 -0.1
C7–H22 1.099 1.099 0.2
C8–H23 1.083 1.083 -2.3
C9–H24 1.000 1.086 84.6
C11–H25 1.086 1.086 0.2
C11–H26 1.087 1.087 0.2
C11–H27 1.087 1.087 0.4

CC(=O)CCC[C@H](Cl)OC(F)(F)F

Energy above the relaxed shape: 32.3 kcal/mol

atom x y z Fx Fy Fz
C1 0.654 -1.525 -2.215 -77.8 48.7 -71.7
C2 0.988 -1.381 -0.870 93.5 36.9 126.9
O3 2.160 -1.052 -0.529 -50.3 -15.9 -20.5
C4 -0.026 -1.551 0.262 6.1 -83.9 -63.4
C5 0.262 -1.088 1.643 41.6 -17.6 -23.0
C6 0.579 0.365 1.674 -79.8 37.9 55.6
C7 -0.609 1.286 1.136 48.2 38.8 47.2
Cl8 -2.187 0.996 1.875 -3.6 -12.4 -4.5
O9 -0.595 1.215 -0.257 -8.2 -32.4 -3.4
C10 -0.897 2.292 -0.918 -9.4 87.0 -15.8
F11 0.053 3.302 -0.747 -24.9 -27.4 4.5
F12 -2.101 2.872 -0.614 26.4 -16.1 8.7
F13 -0.943 2.069 -2.201 5.6 -17.3 -14.2
H14 0.142 -2.412 -2.464 -17.7 -27.0 -1.0
H15 -0.101 -0.660 -2.512 30.4 -36.7 15.1
H16 1.458 -1.425 -2.871 34.5 4.2 -16.6
H17 -0.214 -2.690 0.203 13.9 26.2 13.8
H18 -0.931 -1.320 -0.220 -38.6 29.4 2.3
H19 -0.595 -1.367 2.220 -4.5 2.0 18.1
H20 1.192 -1.626 1.964 -22.4 7.2 1.7
H21 1.403 0.695 1.147 41.3 3.1 -28.8
H22 0.730 0.658 2.746 -3.9 -0.8 -20.1
H23 -0.406 2.366 1.442 -0.5 -33.8 -10.9

Bond to hydrogen, length, relaxed length, force on H away from its neighbour:
C1–H14 1.054 1.089 31.6
C1–H15 1.186 1.091 -49.9
C1–H16 1.042 1.086 37.5
C4–H17 1.156 1.094 -28.8
C4–H18 1.051 1.091 38.6
C5–H19 1.070 1.089 12.8
C5–H20 1.121 1.089 -21.5
C6–H21 1.032 1.090 48.7
C6–H22 1.122 1.091 -19.9
C7–H23 1.141 1.086 -35.0

N#CC[C@H](O)[C@@H](O)C(F)(F)F

Energy above the relaxed shape: 69.3 kcal/mol

atom x y z Fx Fy Fz
N1 1.698 0.504 2.937 139.3 -129.2 258.1
C2 1.235 0.907 2.064 -121.1 125.5 -215.5
C3 0.613 1.540 0.988 -70.7 -25.9 -83.5
C4 0.517 0.517 -0.314 -25.8 -0.9 96.4
O5 -0.041 1.373 -1.265 25.7 -85.9 -83.1
C6 -0.575 -0.601 0.133 54.1 -11.1 17.3
O7 -1.865 -0.187 0.277 -11.9 76.2 -96.8
C8 -0.520 -1.813 -0.725 87.4 8.2 -131.1
F9 -1.292 -2.759 -0.515 -43.6 -44.5 27.7
F10 0.800 -2.352 -0.876 -53.9 30.3 19.5
F11 -0.811 -1.462 -2.205 13.1 2.6 72.3
H12 -0.433 2.009 1.143 37.2 -28.9 4.2
H13 1.128 2.266 0.450 35.9 38.2 3.0
H14 1.549 0.042 -0.510 -38.3 19.2 -0.4
H15 0.101 0.689 -2.068 -24.2 66.6 36.8
H16 -0.320 -0.969 1.120 17.1 -3.7 6.2
H17 -1.894 0.414 -0.614 -20.4 -36.7 68.9

Bond to hydrogen, length, relaxed length, force on H away from its neighbour:
C3–H12 1.157 1.090 -44.8
C3–H13 1.040 1.087 42.9
C4–H14 1.153 1.092 -42.1
O5–H15 1.064 0.962 -73.8
C6–H16 1.084 1.091 10.9
O7–H17 1.075 0.965 -77.1

C=C[C@H](O/C=C/[SiH3])Oc1ccccc1

Energy above the relaxed shape: 196.8 kcal/mol

atom x y z Fx Fy Fz
C1 -1.471 1.382 2.802 -133.4 -62.7 21.9
C2 -0.421 1.677 2.172 121.4 17.2 -38.7
C3 0.428 0.635 1.274 -136.8 175.1 25.6
O4 0.748 1.431 0.214 -57.5 26.6 -120.3
C5 -0.452 1.727 -0.833 343.7 83.3 -1.3
C6 0.061 2.487 -1.785 -249.5 -62.7 27.8
Si7 -1.444 2.773 -2.867 -31.8 59.7 -33.0
O8 -0.336 -0.406 0.993 -26.5 10.2 36.0
C9 0.510 -1.379 0.773 -152.9 -104.5 -26.0
C10 1.614 -1.303 0.174 212.3 -10.8 -73.7
C11 2.197 -2.577 -0.285 111.6 26.5 -39.4
C12 1.590 -3.777 -0.291 -21.4 36.9 37.9
C13 0.263 -3.694 0.380 181.0 -354.1 -133.6
C14 -0.208 -2.644 0.656 -182.7 238.2 143.1
H15 -2.033 0.420 2.599 26.4 17.5 15.1
H16 -2.116 2.097 3.270 2.7 11.2 9.1
H17 -0.082 2.749 2.237 6.5 -32.4 -7.4
H18 1.367 0.520 1.494 108.8 -44.7 75.5
H19 -1.241 1.420 -0.517 -217.2 -77.7 73.9
H20 0.878 2.716 -2.165 178.7 42.2 -49.3
H21 -1.455 2.417 -4.304 8.9 -17.9 3.8
H22 -1.642 4.286 -3.202 7.1 -20.0 16.4
H23 -2.819 2.413 -2.324 22.8 -5.2 2.8
H24 2.346 -0.429 0.023 -41.4 -28.3 7.9
H25 3.443 -2.556 -0.735 -92.2 5.2 30.7
H26 2.111 -4.656 -0.622 -7.0 -6.7 0.6
H27 -0.079 -4.785 0.415 -19.4 46.9 8.5
H28 -1.266 -2.784 1.111 37.6 30.6 -14.0

Bond to hydrogen, length, relaxed length, force on H away from its neighbour:
C1–H15 1.132 1.080 -30.7
C1–H16 1.071 1.081 9.8
C2–H17 1.126 1.083 -29.3
C3–H18 0.971 1.092 127.6
C5–H19 0.904 1.082 241.9
C6–H20 0.930 1.085 187.6
Si7–H21 1.480 1.477 0.5
Si7–H22 1.562 1.478 -23.8
Si7–H23 1.522 1.477 -18.4
C10–H24 1.150 1.078 -48.9
C11–H25 1.325 1.082 -97.1
C12–H26 1.074 1.081 1.9
C13–H27 1.144 1.081 -38.7
C14–H28 1.160 1.080 -43.5

COC/N=C/C=C/C(=O)OC

Energy above the relaxed shape: 223.9 kcal/mol

atom x y z Fx Fy Fz
C1 -2.047 -4.141 -0.443 262.1 -67.1 -68.9
O2 -1.151 -3.032 -0.407 -247.4 6.7 92.9
C3 -0.040 -3.061 -0.904 237.9 16.1 -43.1
N4 0.600 -1.685 -0.729 101.6 -199.4 -127.5
C5 0.014 -0.754 -0.295 365.7 189.5 -158.4
C6 0.871 0.440 -0.313 -212.9 100.6 149.6
C7 0.271 1.603 0.377 -5.1 -106.1 -13.2
C8 0.953 2.908 0.355 29.4 -35.2 -105.3
O9 1.944 3.101 -0.463 -83.0 5.6 97.8
O10 0.166 3.786 0.969 -26.7 -91.4 0.7
C11 0.663 4.991 1.004 224.8 -44.1 -21.6
H12 -2.703 -4.285 0.174 -188.0 24.2 144.9
H13 -1.348 -4.899 0.333 -27.1 16.4 -55.7
H14 -2.200 -4.737 -1.339 7.1 18.3 -11.3
H15 0.881 -3.739 -0.354 -59.0 22.7 -29.0
H16 -0.064 -3.280 -1.981 15.2 -1.0 -0.3
H17 -0.678 -0.918 0.108 -430.8 -55.2 238.2
H18 1.612 0.491 -0.923 113.1 6.0 -78.0
H19 -0.863 1.403 0.956 86.8 20.8 -38.4
H20 0.157 5.577 1.527 -103.6 118.5 92.5
H21 1.792 4.847 1.543 -60.9 22.2 -20.0
H22 1.006 5.259 0.066 0.9 31.8 -46.0

Bond to hydrogen, length, relaxed length, force on H away from its neighbour:
C1–H12 0.912 1.086 229.4
C1–H13 1.290 1.094 -57.8
C1–H14 1.087 1.094 -1.7
C3–H15 1.269 1.097 -67.5
C3–H16 1.099 1.097 0.2
C5–H17 0.817 1.089 493.2
C6–H18 0.961 1.082 137.0
C7–H19 1.289 1.082 -96.8
C11–H20 0.934 1.084 182.2
C11–H21 1.259 1.086 -65.7
C11–H22 1.034 1.087 50.3